Vibrations, computed (gas phase, harmonic)

**Clc1nc(/N=C\c2ccc[nH]2)c[nH]1, C8H7ClN4**

Frequencies (harmonic, cm-1): 39, 75, 99, 162, 186, 206, 297, 320, 387, 470, 508, 530, 612, 617, 648, 673, 674, 711, 748, 769, 796, 820, 858, 893, 900, 960, 977, 996, 998, 1057, 1103, 1116, 1166, 1208, 1250, 1280, 1339, 1354, 1413, 1450, 1479, 1488, 1496, 1528, 1573, 1598, 1668, 3108, 3243, 3256, 3272, 3298, 3429, 3678
Zero-point energy: 387 kJ/mol
Entropy at 298.15 K (vibrations below 60 cm^-1 counted as 60): 429.0 J/(mol K)
Rotational constants (GHz): 1.330, 0.426, 0.323

**OB(O)CSCCF, C3H8BFO2S**

Frequencies (harmonic, cm-1): 32, 51, 89, 116, 159, 226, 261, 341, 400, 447, 501, 592, 645, 732, 778, 795, 823, 847, 1030, 1032, 1046, 1056, 1087, 1106, 1181, 1232, 1260, 1315, 1380, 1415, 1435, 1462, 1480, 1521, 3040, 3064, 3072, 3109, 3115, 3138, 3816, 3854
Zero-point energy: 323 kJ/mol
Entropy at 298.15 K (vibrations below 60 cm^-1 counted as 60): 412.3 J/(mol K)
Rotational constants (GHz): 3.790, 0.639, 0.620

**NC(=O)c1cc(C(=O)O)ccn1, C7H6N2O3**

Frequencies (harmonic, cm-1): 48, 60, 137, 140, 184, 252, 297, 334, 397, 418, 469, 479, 536, 607, 615, 642, 649, 715, 746, 777, 809, 880, 891, 962, 1003, 1014, 1097, 1108, 1117, 1169, 1230, 1272, 1308, 1369, 1401, 1458, 1510, 1601, 1613, 1653, 1768, 1807, 3189, 3224, 3240, 3600, 3747, 3774
Zero-point energy: 343 kJ/mol
Entropy at 298.15 K (vibrations below 60 cm^-1 counted as 60): 421.6 J/(mol K)
Rotational constants (GHz): 1.947, 0.594, 0.455

**NCOc1cnoc1CN[C@H]1CN[C@H]2CC[C@H]21, C11H18N4O2**

Frequencies (harmonic, cm-1): 26, 37, 50, 62, 76, 120, 132, 163, 187, 230, 254, 278, 330, 374, 420, 434, 474, 492, 543, 554, 578, 627, 644, 655, 715, 729, 744, 760, 811, 815, 861, 874, 878, 894, 902, 913, 926, 942, 963, 967, 971, 986, 993, 1027, 1035, 1064, 1122, 1123, 1145, 1154, 1170, 1175, 1203, 1212, 1219, 1239, 1248, 1253, 1264, 1275, 1293, 1298, 1316, 1328, 1357, 1365, 1375, 1386, 1402, 1407, 1447, 1462, 1479, 1490, 1492, 1498, 1508, 1511, 1529, 1680, 1699, 3005, 3016, 3047, 3048, 3066, 3072, 3094, 3099, 3112, 3113, 3122, 3135, 3145, 3252, 3450, 3501, 3519, 3590
Zero-point energy: 790 kJ/mol
Entropy at 298.15 K (vibrations below 60 cm^-1 counted as 60): 524.9 J/(mol K)
Rotational constants (GHz): 0.868, 0.279, 0.247

**NCOc1cnoc1CN[C@H]1CN[C@@H]2CC[C@H]21, C11H18N4O2**

Frequencies (harmonic, cm-1): 8, 18, 31, 61, 84, 102, 117, 169, 202, 210, 265, 288, 303, 352, 392, 409, 436, 450, 510, 544, 583, 628, 654, 672, 688, 712, 752, 763, 793, 812, 831, 859, 885, 890, 898, 912, 935, 938, 942, 957, 963, 967, 1018, 1034, 1059, 1087, 1101, 1134, 1155, 1161, 1165, 1187, 1195, 1215, 1219, 1225, 1241, 1248, 1278, 1283, 1287, 1313, 1325, 1342, 1364, 1388, 1392, 1395, 1397, 1417, 1444, 1467, 1471, 1485, 1489, 1500, 1508, 1510, 1511, 1673, 1680, 2998, 3015, 3040, 3053, 3063, 3067, 3068, 3070, 3117, 3118, 3131, 3142, 3154, 3249, 3487, 3514, 3526, 3620
Zero-point energy: 788 kJ/mol
Entropy at 298.15 K (vibrations below 60 cm^-1 counted as 60): 529.1 J/(mol K)
Rotational constants (GHz): 0.749, 0.309, 0.250

**NCOc1cnoc1CN[C@H]1CN[C@@H]2CC[C@@H]21, C11H18N4O2**

Frequencies (harmonic, cm-1): 5, 21, 46, 51, 82, 89, 105, 149, 178, 216, 251, 295, 317, 360, 383, 386, 415, 443, 473, 496, 635, 646, 658, 713, 722, 737, 754, 770, 824, 838, 841, 854, 870, 881, 897, 927, 949, 950, 953, 963, 978, 986, 997, 1010, 1043, 1056, 1116, 1123, 1137, 1159, 1168, 1190, 1211, 1214, 1218, 1238, 1246, 1248, 1259, 1265, 1277, 1297, 1308, 1338, 1343, 1368, 1378, 1396, 1398, 1412, 1437, 1474, 1476, 1478, 1491, 1498, 1506, 1517, 1534, 1680, 1689, 2980, 3040, 3050, 3058, 3065, 3070, 3094, 3101, 3102, 3114, 3116, 3120, 3134, 3254, 3499, 3513, 3536, 3626
Zero-point energy: 788 kJ/mol
Entropy at 298.15 K (vibrations below 60 cm^-1 counted as 60): 534.5 J/(mol K)
Rotational constants (GHz): 0.850, 0.251, 0.214